# Electron affinities of radicals, computed (gas phase, 298.15 K, from a machine-learned potential, ±0.4 kcal/mol)

radical	anion	electron affinity (kcal/mol)
C=CC(=O)[CH][SiH3]	C=CC(=O)[CH-][SiH3]	57.9